**Computed enthalpies of isomers (isolated molecules, 298.15 K)**

C9H16O (±0.8 kJ/mol)

| isomer | enthalpy above the lowest of these (kJ/mol) |
| --- | --- |
| CCO[C@@H]1CC[C@@H]2C[C@H]2C1 | 122.7 |
| CCO[C@@H]1CC[C@@H]2C[C@@H]2C1 | 0.0 |
| CCO[C@@H]1CC[C@H]2C[C@H]2C1 | 0.5 |

C11H20N4 (±3 kJ/mol)

| isomer | enthalpy above the lowest of these (kJ/mol) |
| --- | --- |
| C=C[C@@H]1NCN(C#N)C[C@H]1C(C)(C)CN | 52.9 |
| CC[C@@H](C)n1cnc(N(C)C2CCC2)n1 | 0.0 |
| C1CCCC(CCCc2nn[nH]n2)CC1 | 5.2 |
| NC[C@@H]1CCN(C#C[C@@H]2CCCN2)CN1 | 148.8 |